Reaction enthalpies from bond strengths, calculated (isolated molecules, 298.15 K, bond dissociation enthalpies in kcal/mol, machine-learned potential, ±0.5 kcal/mol)

CCCN(C)C(=O)CBr + hydrogen peroxide, OO -> CN(CCCO)C(=O)CBr + water, O
Broken: C-H in CCCN(C)C(=O)CBr 101.9, O-O in hydrogen peroxide, OO 50.1
Formed: C-O in CN(CCCO)C(=O)CBr 98.8, H-O in water, O 118.6
ΔH = 152.0 - 217.4 = -65.4 kcal/mol